Calculated reaction enthalpies from bond strengths (isolated molecules, 298.15 K, bond dissociation enthalpies in kJ/mol, ±2 kJ/mol):

CCOCOCc1ccc(N)cc1 + water (O) -> Nc1ccc(CO)cc1 + CCOCO
Broken: C-O in CCOCOCc1ccc(N)cc1 301.6, O-H in water (O) 496.4
Formed: C-O in Nc1ccc(CO)cc1 337.9, O-H in CCOCO 439.4
ΔH = 798.0 - 777.3 = 20.7 kJ/mol